Bond strengths (calculated, isolated molecules, 298.15 K, some bonds left out, machine-learned potential, ±0.5 kcal/mol):

**C#CCOC(=O)NCC(=O)OC**

| bond | radicals formed | bond dissociation enthalpy (kcal/mol) |
| --- | --- | --- |
| C-C | [C]#C + [CH2]OC(=O)NCC(=O)OC | 120.8 |
| C-O | C#C[CH2] + COC(=O)CNC([O])=O | 74.9 |
| C-O | C#CC[O] + COC(=O)CN[C]=O | 99.4 |
| C-N | C#CCO[C]=O + COC(=O)C[NH] | 102.1 |
| C-N | C#CCOC([NH])=O + [CH2]C(=O)OC | 92.6 |
| C-C | C#CCOC(=O)N[CH2] + CO[C]=O | 87.3 |
| C-O | C#CCOC(=O)NC[C]=O + methoxy radical, C[O] | 101.3 |
| C-O | C#CCOC(=O)NCC([O])=O + methyl radical, [CH3] | 89.6 |
| C-H | [C]#CCOC(=O)NCC(=O)OC + hydrogen atom, [H] | 133.4 |
| C-H | C#C[CH]OC(=O)NCC(=O)OC + hydrogen atom, [H] | 86.9 |
| N-H | C#CCOC(=O)[N]CC(=O)OC + hydrogen atom, [H] | 109.6 |
| C-H | C#CCOC(=O)N[CH]C(=O)OC + hydrogen atom, [H] | 84.3 |
| C-H | C#CCOC(=O)NCC(=O)O[CH2] + hydrogen atom, [H] | 100.0 |

**CC(CCl)N(C)C**

| bond | radicals formed | bond dissociation enthalpy (kcal/mol) |
| --- | --- | --- |
| C-C | methyl radical, [CH3] + CN(C)[CH]CCl | 77.3 |
| C-C | C[CH]N(C)C + [CH2]Cl | 79.3 |
| C-Cl | [CH2]C(C)N(C)C + chlorine atom, [Cl] | 84.4 |
| C-N | C[CH]CCl + C[N]C | 75.4 |
| C-N | C[N]C(C)CCl + methyl radical, [CH3] | 76.5 |
| C-H | [CH2]C(CCl)N(C)C + hydrogen atom, [H] | 101.9 |
| C-H | C[C](CCl)N(C)C + hydrogen atom, [H] | 86.5 |
| C-H | CC([CH]Cl)N(C)C + hydrogen atom, [H] | 96.9 |
| C-H | [CH2]N(C)C(C)CCl + hydrogen atom, [H] | 91.2 |

**O=CCNCc1ccccc1**

| bond | radicals formed | bond dissociation enthalpy (kcal/mol) |
| --- | --- | --- |
| C-C | formyl radical, [CH]=O + [CH2]NCc1ccccc1 | 76.2 |
| C-N | [CH2]C=O + [NH]Cc1ccccc1 | 76.5 |
| C-N | [NH]CC=O + benzyl radical, [CH2]c1ccccc1 | 70.9 |
| C-C | [CH2]NCC=O + phenyl radical, [c]1ccccc1 | 95.1 |
| C-H | O=[C]CNCc1ccccc1 + hydrogen atom, [H] | 88.3 |
| C-H | O=C[CH]NCc1ccccc1 + hydrogen atom, [H] | 74.3 |
| N-H | O=CC[N]Cc1ccccc1 + hydrogen atom, [H] | 96.3 |
| C-H | O=CCN[CH]c1ccccc1 + hydrogen atom, [H] | 83.0 |
| C-H | O=CCNCc1[c]cccc1 + hydrogen atom, [H] | 112.6 |
| C-H | O=CCNCc1c[c]ccc1 + hydrogen atom, [H] | 112.2 |
| C-H | O=CCNCc1cc[c]cc1 + hydrogen atom, [H] | 112.6 |

**C=CCC=CC(=O)CBr**

| bond | radicals formed | bond dissociation enthalpy (kcal/mol) |
| --- | --- | --- |
| C-C | vinyl radical, [CH]=C + [CH2]C=CC(=O)CBr | 82.9 |
| C-C | allyl radical, [CH2]C=C + [CH]=CC(=O)CBr | 87.5 |
| C-C | [CH]=CCC=C + O=[C]CBr | 96.6 |
| C-C | C=CCC=C[C]=O + [CH2]Br | 80.9 |
| C-Br | [CH2]C(=O)C=CCC=C + bromine atom, [Br] | 63.4 |
| C-H | [CH]=CCC=CC(=O)CBr + hydrogen atom, [H] | 111.3 |
| C-H | C=[C]CC=CC(=O)CBr + hydrogen atom, [H] | 108.5 |
| C-H | C=C[CH]C=CC(=O)CBr + hydrogen atom, [H] | 75.9 |
| C-H | C=CC[C]=CC(=O)CBr + hydrogen atom, [H] | 108.7 |
| C-H | C=CCC=[C]C(=O)CBr + hydrogen atom, [H] | 109.2 |
| C-H | C=CCC=CC(=O)[CH]Br + hydrogen atom, [H] | 91.3 |

**NNC1CCNCO1**

| bond | radicals formed | bond dissociation enthalpy (kcal/mol) |
| --- | --- | --- |
| N-N | amino radical, [NH2] + [NH]C1CCNCO1 | 67.1 |
| C-N | [NH]N + [CH]1CCNCO1 | 71.4 |
| N-H | [NH]NC1CCNCO1 + hydrogen atom, [H] | 85.1 |
| N-H | N[N]C1CCNCO1 + hydrogen atom, [H] | 81.6 |
| C-H | NN[C]1CCNCO1 + hydrogen atom, [H] | 94.0 |
| C-H | NNC1[CH]CNCO1 + hydrogen atom, [H] | 102.0 |
| N-H | NNC1CC[N]CO1 + hydrogen atom, [H] | 99.0 |
| C-H | NNC1CCN[CH]O1 + hydrogen atom, [H] | 98.4 |

**NCCC=NCO**

| bond | radicals formed | bond dissociation enthalpy (kcal/mol) |
| --- | --- | --- |
| C-N | amino radical, [NH2] + [CH2]CC=NCO | 86.9 |
| C-C | [CH2]N + [CH2]C=NCO | 72.6 |
| C-C | [CH2]CN + [CH]=NCO | 92.3 |
| C-N | [N]=CCCN + [CH2]O | 75.0 |
| C-O | [CH2]N=CCCN + hydroxyl radical, [OH] | 85.5 |
| N-H | [NH]CCC=NCO + hydrogen atom, [H] | 100.5 |
| C-H | N[CH]CC=NCO + hydrogen atom, [H] | 92.3 |
| C-H | NC[CH]C=NCO + hydrogen atom, [H] | 89.3 |
| C-H | NCC[C]=NCO + hydrogen atom, [H] | 97.3 |
| C-H | NCCC=N[CH]O + hydrogen atom, [H] | 79.8 |
| O-H | NCCC=NC[O] + hydrogen atom, [H] | 104.2 |

**Cc1ccc(C#CCCc2ccccc2)cc1**

| bond | radicals formed | bond dissociation enthalpy (kcal/mol) |
| --- | --- | --- |
| C-C | methyl radical, [CH3] + C(#Cc1cc[c]cc1)CCc1ccccc1 | 103.4 |
| C-C | Cc1cc[c]cc1 + [C]#CCCc1ccccc1 | 140.4 |
| C-C | [C]#Cc1ccc(C)cc1 + [CH2]Cc1ccccc1 | 122.6 |
| C-C | [CH2]C#Cc1ccc(C)cc1 + benzyl radical, [CH2]c1ccccc1 | 64.1 |
| C-C | [CH2]CC#Cc1ccc(C)cc1 + phenyl radical, [c]1ccccc1 | 104.2 |
| C-H | [CH2]c1ccc(C#CCCc2ccccc2)cc1 + hydrogen atom, [H] | 88.3 |
| C-H | Cc1[c]cc(C#CCCc2ccccc2)cc1 + hydrogen atom, [H] | 112.4 |
| C-H | Cc1c[c]c(C#CCCc2ccccc2)cc1 + hydrogen atom, [H] | 113.6 |
| C-H | Cc1ccc(C#C[CH]Cc2ccccc2)cc1 + hydrogen atom, [H] | 85.6 |
| C-H | Cc1ccc(C#CC[CH]c2ccccc2)cc1 + hydrogen atom, [H] | 89.7 |
| C-H | Cc1ccc(C#CCCc2[c]cccc2)cc1 + hydrogen atom, [H] | 112.3 |
| C-H | Cc1ccc(C#CCCc2c[c]ccc2)cc1 + hydrogen atom, [H] | 112.4 |
| C-H | Cc1ccc(C#CCCc2cc[c]cc2)cc1 + hydrogen atom, [H] | 112.8 |